**Enthalpies of homolysis, calculated (gas phase, 298.15 K, some bonds left out, ±0.02 eV)**

**CCC(O)=CC(=O)C[N+](=O)[O-]**

bond: radicals formed; enthalpy of homolysis (eV)
C-O: CC[C]=CC(=O)C[N+](=O)[O-] + [OH]; 5.194
C-H: CCC(O)=[C]C(=O)C[N+](=O)[O-] + [H]; 5.068
C-C: [CH]=C(O)CC + O=[C]C[N+](=O)[O-]; 4.859
C-H: [CH2]CC(O)=CC(=O)C[N+](=O)[O-] + [H]; 4.433
C-H: CCC(O)=CC(=O)[CH][N+](=O)[O-] + [H]; 4.178
O-H: CCC([O])=CC(=O)C[N+](=O)[O-] + [H]; 4.133
C-H: C[CH]C(O)=CC(=O)C[N+](=O)[O-] + [H]; 3.836
C-C: CCC(O)=C[C]=O + [CH2][N+](=O)[O-]; 3.681
C-C: [CH3] + [CH2]C(O)=CC(=O)C[N+](=O)[O-]; 3.439
C-N: [CH2]C(=O)C=C(O)CC + O=[N+][O-]; 2.238

**CCCC(=O)C=C(O)F**

C-O: CCCC(=O)C=[C]F + [OH]; 5.612
C-H: CCCC(=O)[C]=C(O)F + [H]; 5.188
C-C: CCC[C]=O + [CH]=C(O)F; 4.966
C-H: [CH2]CCC(=O)C=C(O)F + [H]; 4.406
C-H: C[CH]CC(=O)C=C(O)F + [H]; 4.280
C-H: CC[CH]C(=O)C=C(O)F + [H]; 3.940
C-C: [CH2]CC + O=[C]C=C(O)F; 3.931
C-C: [CH3] + [CH2]CC(=O)C=C(O)F; 3.891
O-H: CCCC(=O)C=C([O])F + [H]; 3.780

**CN(C)C(O)=CC(=O)Cc1ccc(Cl)cc1**

C-O: CN(C)[C]=CC(=O)Cc1ccc(Cl)cc1 + [OH]; 5.268
C-C: [CH]=C(O)N(C)C + O=[C]Cc1ccc(Cl)cc1; 5.193
C-H: CN(C)C(O)=[C]C(=O)Cc1ccc(Cl)cc1 + [H]; 5.055
C-H: CN(C)C(O)=CC(=O)Cc1c[c]c(Cl)cc1 + [H]; 4.955
C-H: CN(C)C(O)=CC(=O)Cc1[c]cc(Cl)cc1 + [H]; 4.898
C-Cl: CN(C)C(O)=CC(=O)Cc1cc[c]cc1 + [Cl]; 4.210
C-H: [CH2]N(C)C(O)=CC(=O)Cc1ccc(Cl)cc1 + [H]; 4.053
O-H: CN(C)C([O])=CC(=O)Cc1ccc(Cl)cc1 + [H]; 3.895
C-C: CN(C)C(O)=C[C]=O + [CH2]c1ccc(Cl)cc1; 3.376
C-N: [CH3] + C[N]C(O)=CC(=O)Cc1ccc(Cl)cc1; 3.344

**CN(C)CC(=O)C=C(O)Br**

C-O: CN(C)CC(=O)C=[C]Br + [OH]; 5.136
C-H: CN(C)CC(=O)[C]=C(O)Br + [H]; 5.006
C-C: CN(C)C[C]=O + [CH]=C(O)Br; 4.676
C-H: [CH2]N(C)CC(=O)C=C(O)Br + [H]; 4.062
O-H: CN(C)CC(=O)C=C([O])Br + [H]; 3.792
C-C: [CH2]N(C)C + O=[C]C=C(O)Br; 3.519
C-N: [CH3] + C[N]CC(=O)C=C(O)Br; 3.419
C-H: CN(C)[CH]C(=O)C=C(O)Br + [H]; 3.302
C-N: C[N]C + [CH2]C(=O)C=C(O)Br; 3.173